Computed effects of one substituent (gas phase, 298.15 K, machine-learned potential, ±3 kJ/mol)

**Bond dissociation enthalpy**

substituent: molecule, product, bond dissociation enthalpy (kJ/mol)
- benzyl: C[Si](C)(C)CC(=O)CC(O)Cc1ccccc1, C[Si](C)(C)[CH]C(=O)CC(O)Cc1ccccc1 + [H], 403
- formyl: C[Si](C)(C)CC(=O)CC(O)C=O, C[Si](C)(C)[CH]C(=O)CC(O)C=O + [H], 406
- vinyl: C=CC(O)CC(=O)C[Si](C)(C)C, C=CC(O)CC(=O)[CH][Si](C)(C)C + [H], 401
- H: C[Si](C)(C)CC(=O)CCO, C[Si](C)(C)[CH]C(=O)CCO + [H], 398
- chloromethyl: C[Si](C)(C)CC(=O)CC(O)CCl, C[Si](C)(C)[CH]C(=O)CC(O)CCl + [H], 401

**Hydration of the carbonyl group with O**

substituent: molecule, product, reaction enthalpy (kJ/mol)
- 4-pyridyl: CN(C)C(CC=O)Cc1ccncc1, CN(C)C(Cc1ccncc1)CC(O)O, -45
- H: CC(CC=O)N(C)C, CC(CC(O)O)N(C)C, -46
- 4-methylphenyl: Cc1ccc(CC(CC=O)N(C)C)cc1, Cc1ccc(CC(CC(O)O)N(C)C)cc1, -32
- acetamido: CC(=O)NCC(CC=O)N(C)C, CC(=O)NCC(CC(O)O)N(C)C, -37
- nitro: CN(C)C(CC=O)C[N+](=O)[O-], CN(C)C(CC(O)O)C[N+](=O)[O-], -43

**Proton affinity**

substituent: molecule, product, proton affinity (kJ/mol)
- formyl: NC(=O)c1cccc(C=O)n1, NC(=O)c1cccc(C=O)[nH+]1, 896
- cyclopropyl: NC(=O)c1cccc(C2CC2)n1, NC(=O)c1cccc(C2CC2)[nH+]1, 944
- methoxy: COc1cccc(C(N)=O)n1, COc1cccc(C(N)=O)[nH+]1, 926
- trifluoromethyl: NC(=O)c1cccc(C(F)(F)F)n1, NC(=O)c1cccc(C(F)(F)F)[nH+]1, 880
- benzyl: NC(=O)c1cccc(Cc2ccccc2)n1, NC(=O)c1cccc(Cc2ccccc2)[nH+]1, 956